**Calculated reaction energies (gas phase, 298.15 K, ±0.017 to 0.04 eV)**

reaction: heat of reaction (eV); Gibbs energy of reaction (eV); log10 K
- CC(C)C(C#N)CC=O + O -> CC(C)C(CC=O)C(N)=O: -0.803; -0.300; 5.1
- CC(C)C(C#N)CC=O + C -> CC(C)C(C)C#N + CC=O: 0.070; -0.027; 0.5
- CC(C)C(C#N)CC=O + OO -> CC(C)C(C#N)CC(=O)O + O: -3.844; -3.784; 64.0
- CC(C)C(C#N)CC=O + NO -> CC(C)C(C#N)CC=NO + O: -0.559; -0.496; 8.4
- CC(C)C(C)C#N + C -> CC(C)C#N + CCC: 0.198; 0.117; -2.0
- CC(C)C(C)C#N + ClCl -> CC(C)C(C)(Cl)C#N + Cl: -1.146; -1.106; 18.7
- CC(C)C(C)C#N + C -> C#N + CC(C)C(C)C: 0.500; 0.502; -8.5
- CC(C)C(C)C#N + O -> CC(C)C(C)C(N)=O: -0.698; -0.229; 3.9
- CC(C)CC(C#N)c1ccccc1 + O[N+](=O)[O-] -> CC(C)CC(C#N)c1cccc([N+](=O)[O-])c1 + O: -1.298; -1.227; 20.7
- CC(C)CC(C#N)c1ccccc1 + O -> CC(C)CC(C(N)=O)c1ccccc1: -0.765; -0.272; 4.6
- CC(C)CC(C#N)c1ccccc1 + C -> CC(C)CCC#N + Cc1ccccc1: 0.128; -0.004; 0.1
- CC(C)CC(C#N)c1ccccc1 + C -> CC(C#N)c1ccccc1 + CC(C)C: 0.141; 0.072; -1.2
- CC(C)CCC#N + ClCl -> CC(CCl)CCC#N + Cl: -1.267; -1.232; 20.8
- CC(C)CCC#N + C -> CC(C)C + CCC#N: 0.121; 0.060; -1.0
- CC(C)CCC#N + ClCl -> CC(C)(Cl)CCC#N + Cl: -1.419; -1.386; 23.4
- CC(C)CCC#N + C -> CC + CCCCC#N: 0.180; 0.127; -2.2
- CC(Cl)C#N + O -> CC(Cl)C(N)=O: -0.980; -0.491; 8.3
- CC(Cl)C#N + O -> CC(O)C#N + Cl: 0.109; 0.129; -2.2
- CC(Cl)C#N + C -> CC + N#CCCl: 0.263; 0.223; -3.8
- CC(Cl)C#N -> C=CC#N + Cl: 0.485; 0.035; -0.6
- CC(S)C#N + C -> CC + N#CCS: 0.204; 0.164; -2.8
- CC(S)C#N + ClCl -> N#CC(S)CCl + Cl: -1.126; -1.109; 18.7
- CC(S)C#N + ClCl -> CC(S)(Cl)C#N + Cl: -1.055; -1.023; 17.3
- CC(S)C#N + C -> CC#N + CCS: -0.020; -0.073; 1.2
- CC([SiH3])C#N + C -> C#N + CC(C)[SiH3]: 0.467; 0.455; -7.7
- CC([SiH3])C#N + O -> CC([SiH3])C(N)=O: -0.757; -0.289; 4.9
- CC([SiH3])C#N + ClCl -> N#CC([SiH3])CCl + Cl: -1.141; -1.124; 19.0
- CC([SiH3])C#N + ClCl -> CC([SiH3])(Cl)C#N + Cl: -1.061; -1.029; 17.4
- CCC(C#N)c1cccs1 + O -> CCC(C(N)=O)c1cccs1: -0.782; -0.297; 5.0
- CCC(C#N)c1cccs1 + C -> CC + CC(C#N)c1cccs1: 0.185; 0.140; -2.4
- CCC(C#N)c1cccs1 + ClCl -> CC(Cl)C(C#N)c1cccs1 + Cl: -1.270; -1.242; 21.0
- CCC(C#N)c1cccs1 + ClCl -> N#CC(CCCl)c1cccs1 + Cl: -1.221; -1.191; 20.1
- CCC([SiH3])C#N + C -> CC#N + CCC[SiH3]: 0.118; 0.061; -1.0
- CCC([SiH3])C#N + ClCl -> N#CC([SiH3])CCCl + Cl: -1.237; -1.210; 20.5
- CCC([SiH3])C#N + O -> CCC([SiH3])C(N)=O: -0.750; -0.273; 4.6
- CCC([SiH3])C#N + ClCl -> CC(Cl)C([SiH3])C#N + Cl: -1.283; -1.248; 21.1
- CCCC(C#N)[N+](=O)[O-] + ClCl -> CCCC(Cl)(C#N)[N+](=O)[O-] + Cl: -0.941; -0.904; 15.3
- CCCC(C#N)[N+](=O)[O-] + ClCl -> CCC(Cl)C(C#N)[N+](=O)[O-] + Cl: -1.175; -1.141; 19.3
- CCCC(C#N)[N+](=O)[O-] + C -> CC(C#N)[N+](=O)[O-] + CCC: 0.168; 0.098; -1.7
- CCCC(C#N)[N+](=O)[O-] + 3 [H][H] -> CCCC(N)C#N + 2 O: -4.781; -4.638; 78.4
- CN(C)C(C#N)C[SiH3] + O -> CN(C)C(C[SiH3])C(N)=O: -0.763; -0.255; 4.3
- CN(C)C(C#N)C[SiH3] + ClCl -> CN(C)C(C#N)C([SiH3])Cl + Cl: -1.111; -1.094; 18.5
- CN(C)C(C#N)C[SiH3] + C -> CC#N + CN(C)CC[SiH3]: 0.120; 0.063; -1.1
- CN(C)C(C#N)C[SiH3] + ClCl -> CN(CCl)C(C#N)C[SiH3] + Cl: -1.322; -1.296; 21.9
- COC(=O)C(C#N)CNC(C)=O + ClCl -> CC(=O)NCC(C#N)C(=O)OCCl + Cl: -1.197; -1.168; 19.7
- COC(=O)C(C#N)CNC(C)=O + O -> CC(=O)O + COC(=O)C(C#N)CN: 0.270; 0.183; -3.1
- COC(=O)C(C#N)CNC(C)=O + ClCl -> COC(=O)C(Cl)(C#N)CNC(C)=O + Cl: -0.963; -0.933; 15.8
- COC(=O)C(C#N)CNC(C)=O + C -> CC(=O)NCC(C)C#N + COC=O: 0.235; 0.104; -1.8